# Deprotonation enthalpies, calculated (gas phase, 298.15 K, machine-learned potential, ±0.5 kcal/mol)

## C#Cc1ccnc(C#C)n1

ion formed: atom | deprotonation enthalpy (kcal/mol)
[C-]#Cc1ccnc(C#C)n1: C | 358.8
[C-]#Cc1nccc(C#C)n1: C | 365.0

## NC(=O)C=[O+][O-]

[NH-]C(=O)C=[O+][O-]: N | 341.6